**Computed conformers of C=CCC(=O)SCCC(=O)O (gas phase, atoms numbered as in the SMILES, hydrogens last, from a machine-learned potential, ±0.4 kJ/mol)**

conformer: shape, relative energy (kJ/mol)
- 1: C1-C2-C3-C4 -124°; C2-C3-C4-O5 -55°; C3-C4-S6-C7 -180°; C4-S6-C7-C8 80°; S6-C7-C8-C9 68°, 0.0
- 2: C1-C2-C3-C4 -123°; C2-C3-C4-O5 -56°; C3-C4-S6-C7 180°; C4-S6-C7-C8 -80°; S6-C7-C8-C9 -68°, 0.4
- 3: C1-C2-C3-C4 -121°; C2-C3-C4-O5 -61°; C3-C4-S6-C7 -178°; C4-S6-C7-C8 77°; S6-C7-C8-C9 178°, 1.6
- 4: C1-C2-C3-C4 -122°; C2-C3-C4-O5 -57°; C3-C4-S6-C7 -180°; C4-S6-C7-C8 77°; S6-C7-C8-C9 177°, 1.6